Calculated positions (Å) and forces (eV/Å, ±0.009), distorted molecules. Atoms in the order of the SMILES, hydrogens last

O=C/C(COc1ccccc1)=N\O:

Energy above the relaxed shape: 1.851 eV

Positions:
O1 1.675 2.806 1.710
C2 1.111 1.777 1.971
C3 -0.314 1.602 1.441
C4 -1.055 0.383 1.690
O5 -0.269 -0.869 1.327
C6 -0.049 -1.033 0.027
C7 -0.669 -0.430 -1.029
C8 -0.572 -0.797 -2.367
C9 0.244 -1.794 -2.593
C10 0.841 -2.516 -1.655
C11 0.770 -2.216 -0.249
N12 -0.950 2.485 0.732
O13 -0.376 3.644 0.479
H14 1.461 0.922 2.553
H15 -1.964 0.265 1.290
H16 -1.188 0.125 2.835
H17 -1.340 0.421 -0.779
H18 -1.043 -0.207 -3.148
H19 0.406 -2.168 -3.724
H20 1.576 -3.350 -1.814
H21 1.267 -2.669 0.515
H22 0.517 3.651 0.839

Forces:
O1 1.515 0.452 0.408
C2 -3.098 -0.568 -0.941
C3 1.109 0.852 -0.103
C4 3.308 -3.644 4.428
O5 -0.856 2.675 1.385
C6 1.693 -4.143 -1.088
C7 -2.327 2.844 0.611
C8 -1.292 2.854 1.328
C9 1.251 -3.185 -7.016
C10 3.507 -2.787 5.316
C11 -2.839 3.774 -4.276
N12 -0.287 -0.933 0.396
O13 -0.359 1.146 -0.725
H14 0.661 0.139 0.178
H15 -3.291 0.258 -1.813
H16 0.313 0.942 -2.048
H17 0.524 -0.629 -0.325
H18 -0.023 -0.246 0.265
H19 -0.339 0.963 2.608
H20 -1.071 0.811 -0.650
H21 1.260 -1.490 1.728
H22 0.637 -0.086 0.336

N#Cc1ccc(C[SiH2]c2ccccc2)cc1:

Energy above the relaxed shape: 1.838 eV

Positions:
N1 3.724 1.601 -4.041
C2 2.884 0.814 -3.263
C3 2.015 0.007 -2.456
C4 0.944 -0.669 -3.041
C5 0.107 -1.444 -2.252
C6 0.320 -1.563 -0.876
C7 -0.629 -2.342 -0.018
Si8 -2.075 -1.254 0.519
C9 -1.432 0.291 1.328
C10 -1.034 1.388 0.553
C11 -0.477 2.517 1.142
C12 -0.308 2.568 2.522
C13 -0.699 1.491 3.309
C14 -1.256 0.364 2.715
C15 1.396 -0.877 -0.306
C16 2.240 -0.100 -1.082
H17 0.775 -0.586 -4.105
H18 -0.725 -1.964 -2.709
H19 -0.124 -2.714 0.874
H20 -1.023 -3.205 -0.559
H21 -2.926 -2.003 1.469
H22 -2.851 -0.898 -0.688
H23 -1.157 1.360 -0.523
H24 -0.175 3.354 0.527
H25 0.126 3.446 2.981
H26 -0.573 1.531 4.382
H27 -1.561 -0.466 3.341
H28 1.566 -0.947 0.760
H29 3.069 0.427 -0.633

Forces:
N1 -7.353 -6.881 6.801
C2 7.176 6.720 -6.645
C3 0.260 0.240 -0.190
C4 -0.159 -0.109 -0.078
C5 0.039 0.029 -0.030
C6 -0.040 -0.018 0.034
C7 0.023 -0.029 -0.028
Si8 -0.011 0.049 0.018
C9 -0.005 -0.019 -0.023
C10 0.004 0.007 0.022
C11 -0.005 0.009 0.000
C12 0.013 0.006 -0.002
C13 0.000 0.009 0.000
C14 0.001 -0.012 0.012
C15 0.042 0.033 -0.052
C16 0.005 -0.032 0.168
H17 0.006 0.006 0.005
H18 -0.003 -0.001 -0.007
H19 -0.002 0.007 0.000
H20 0.005 0.012 0.009
H21 0.004 -0.007 -0.004
H22 0.004 -0.006 -0.002
H23 -0.001 0.000 -0.017
H24 0.001 -0.004 0.001
H25 -0.005 -0.003 -0.003
H26 -0.001 -0.003 0.001
H27 -0.005 -0.005 0.002
H28 0.006 0.001 0.018
H29 0.005 0.004 -0.007

CO[C@](C)(O)c1ccco1:

Energy above the relaxed shape: 10.148 eV

Positions:
C1 2.275 -0.315 -0.047
O2 1.352 -0.621 -0.952
C3 0.163 0.469 -0.927
C4 -0.555 -0.355 -2.186
O5 0.312 1.607 -1.231
C6 -0.618 0.127 0.340
C7 -1.034 0.860 1.273
C8 -1.607 0.379 2.287
C9 -1.220 -1.152 1.948
O10 -0.745 -1.168 0.761
H11 3.191 -0.803 -0.152
H12 2.008 -0.396 1.120
H13 2.407 0.854 0.079
H14 -0.960 -1.396 -1.958
H15 -0.158 -0.416 -2.823
H16 -1.653 0.087 -2.067
H17 0.819 1.696 -2.041
H18 -1.107 2.036 1.137
H19 -1.876 0.738 3.209
H20 -1.340 -1.976 2.440

Forces:
C1 0.220 4.200 5.213
O2 -1.689 1.711 -0.647
C3 -3.763 -16.341 -0.557
C4 -21.117 2.099 30.809
O5 2.834 10.243 -1.022
C6 3.496 -2.885 -5.229
C7 -0.242 13.103 -2.152
C8 -0.309 -10.465 3.685
C9 -2.327 8.590 1.024
O10 1.424 -0.289 -2.138
H11 1.404 -0.682 -0.564
H12 -0.151 -0.918 -2.022
H13 0.527 -1.719 -1.013
H14 1.442 0.923 0.426
H15 17.057 -1.374 -28.085
H16 2.236 0.011 -1.670
H17 -0.140 0.151 -0.225
H18 0.639 -2.378 -0.023
H19 -0.775 0.749 1.658
H20 -0.765 -4.731 2.532

C1CC1[C@H]1N[C@@H]1[C@@H]1CO1:

Energy above the relaxed shape: 0.534 eV

Positions:
C1 1.351 -1.995 -1.521
C2 -0.146 -1.949 -1.647
C3 0.500 -1.731 -0.312
C4 0.508 -0.370 0.293
N5 0.270 0.759 -0.623
C6 -0.719 0.447 0.412
C7 -0.875 1.383 1.560
C8 -0.911 2.830 1.363
O9 0.269 2.183 1.861
H10 1.846 -2.951 -1.601
H11 1.894 -1.151 -1.921
H12 -0.673 -2.877 -1.805
H13 -0.561 -1.078 -2.133
H14 0.415 -2.538 0.404
H15 1.406 -0.162 1.212
H16 0.828 1.543 -0.293
H17 -1.642 0.031 0.029
H18 -1.370 0.976 2.436
H19 -1.418 3.461 2.081
H20 -0.821 3.222 0.357

Forces:
C1 0.022 0.002 -0.017
C2 -0.038 0.045 -0.050
C3 0.173 0.018 0.184
C4 2.420 0.663 2.435
N5 0.158 -0.051 0.108
C6 0.126 -0.008 0.140
C7 0.023 -0.005 0.023
C8 -0.017 0.044 0.010
O9 -0.024 -0.003 -0.014
H10 -0.006 0.006 0.006
H11 -0.010 -0.014 0.015
H12 -0.004 0.003 0.015
H13 0.004 -0.008 -0.002
H14 0.000 0.017 -0.008
H15 -2.775 -0.660 -2.813
H16 -0.028 -0.017 -0.017
H17 -0.028 -0.023 0.004
H18 0.002 -0.001 -0.006
H19 0.001 -0.006 -0.008
H20 0.001 -0.001 -0.004

C=C/C=C(\C#N)C(=O)CC=C:

Energy above the relaxed shape: 2.508 eV

Positions:
C1 1.025 1.199 -3.709
C2 0.495 1.272 -2.428
C3 0.855 0.238 -1.473
C4 0.519 0.242 -0.231
C5 -0.252 1.400 0.286
N6 -0.855 2.182 0.651
C7 0.793 -0.806 0.706
O8 1.598 -1.757 0.231
C9 0.365 -0.873 2.075
C10 -1.062 -1.350 2.116
C11 -2.208 -0.699 2.368
H12 1.640 0.329 -4.095
H13 0.821 1.982 -4.439
H14 -0.035 2.039 -2.179
H15 1.494 -0.625 -1.838
H16 0.937 -1.487 2.729
H17 0.273 0.108 2.508
H18 -1.192 -2.458 1.756
H19 -3.125 -1.160 2.317
H20 -2.013 0.401 2.661

Forces:
C1 -0.302 -0.651 0.894
C2 4.782 -5.025 -3.678
C3 1.736 -0.990 -4.318
C4 -2.664 2.422 3.921
C5 9.820 -13.541 -6.230
N6 -9.487 12.638 5.897
C7 5.674 -5.254 -3.086
O8 -3.323 3.374 2.131
C9 -2.494 1.091 1.528
C10 -1.491 -3.485 -1.404
C11 4.086 3.089 0.691
H12 -0.809 1.144 0.843
H13 -0.007 -0.179 0.248
H14 -3.208 4.465 1.646
H15 -1.001 1.116 0.467
H16 0.842 -0.533 -0.032
H17 0.492 0.728 0.181
H18 0.393 1.963 0.747
H19 -1.866 -0.646 -0.024
H20 -1.173 -1.727 -0.422

F[C@H](Cl)Cc1ccc(C(F)(F)F)cc1:

Energy above the relaxed shape: 0.156 eV

Positions:
F1 0.855 -3.152 0.553
C2 -0.428 -3.090 0.090
Cl3 -0.893 -4.706 -0.479
C4 -0.524 -2.083 -1.034
C5 -0.218 -0.690 -0.555
C6 -1.252 0.169 -0.184
C7 -0.980 1.451 0.275
C8 0.337 1.882 0.365
C9 0.633 3.254 0.895
F10 1.795 3.728 0.439
F11 -0.318 4.133 0.558
F12 0.707 3.259 2.234
C13 1.379 1.036 0.003
C14 1.099 -0.244 -0.454
H15 -1.076 -2.853 0.931
H16 -1.532 -2.132 -1.443
H17 0.170 -2.392 -1.815
H18 -2.278 -0.162 -0.267
H19 -1.787 2.115 0.549
H20 2.402 1.379 0.071
H21 1.844 -0.849 -0.713

Forces:
F1 -0.011 0.009 -0.012
C2 0.004 -0.027 0.033
Cl3 0.001 0.001 0.004
C4 -0.010 0.022 -0.030
C5 -0.059 0.120 0.049
C6 0.032 -0.043 -0.019
C7 0.000 -0.003 0.001
C8 0.025 0.015 -0.005
C9 -0.029 -0.004 0.000
F10 0.016 0.003 -0.001
F11 0.001 -0.001 0.001
F12 0.006 0.001 0.009
C13 -0.051 0.043 0.024
C14 -2.843 2.271 0.976
H15 0.005 0.003 -0.007
H16 0.019 -0.004 0.008
H17 0.004 -0.013 -0.004
H18 -0.023 -0.002 0.000
H19 -0.010 0.008 0.003
H20 -0.016 -0.010 -0.005
H21 2.939 -2.387 -1.024